Calculated positions (Å), relaxed molecules. Atoms in no particular order

S1: at (-1.80, -1.40, 1.05)
C2: at (0.10, 0.00, -1.80)
H3: at (2.01, 0.88, 1.40)
C4: at (1.53, 1.67, -2.13)
H5: at (-1.12, -0.19, 3.00)
O6: at (1.71, 1.25, -0.86)
H7: at (0.22, 1.08, -3.76)
C8: at (-1.75, 0.03, 2.13)
C9: at (0.00, -1.63, 0.86)
C10: at (0.56, 0.95, -2.75)
H11: at (-1.34, 0.88, 1.58)
O12: at (-2.37, -0.94, -0.24)
H13: at (-0.69, -0.72, -1.90)
C14: at (0.83, 0.22, -0.66)
H15: at (0.33, -2.12, 1.77)
C16: at (0.83, -0.40, 0.66)
H17: at (0.08, -2.32, 0.02)
H18: at (-2.77, 0.23, 2.44)
N19: at (1.49, 0.04, 1.66)
H20: at (2.16, 2.48, -2.45)

Bonds of each atom but hydrogen, with their lengths:
S1: C8 1.79, C9 1.82, O12 1.48
C2: C10 1.42, H13 1.07, C14 1.37
C4: O6 1.35, C10 1.36, H20 1.07
O6: C4 1.35, C14 1.37
C8: S1 1.79, H5 1.10, H11 1.09, H18 1.08
C9: S1 1.82, H15 1.08, C16 1.50, H17 1.09
C10: C2 1.42, C4 1.36, H7 1.07
O12: S1 1.48
C14: C2 1.37, O6 1.37, C16 1.46
C16: C9 1.50, C14 1.46, N19 1.28
N19: H3 1.02, C16 1.28

Double bonds: S1=O12, C16=N19
Aromatic bonds: C2:C10, C2:C14, C4:O6, C4:C10, O6:C14

SMILES: C[S@@](=O)CC(=N)c1ccco1

Atoms in the order of the SMILES: C8, S1, O12, C9, C16, N19, C14, C2, C10, C4, O6

---

C1: at (-1.16, -0.86, 3.48)
H2: at (-0.14, -0.50, 3.61)
C3: at (0.91, 1.82, -1.71)
H4: at (1.20, -1.76, 1.46)
H5: at (-1.16, -2.09, 0.47)
H6: at (0.91, -0.70, -2.54)
H7: at (-0.86, -0.62, -2.45)
H8: at (1.99, 1.68, -1.78)
H9: at (2.13, -0.23, -0.22)
H10: at (-1.51, -0.42, 0.97)
H11: at (-0.68, 0.95, -0.52)
H12: at (-1.80, 0.01, 3.25)
C13: at (-0.91, -1.31, 1.19)
H14: at (0.71, 2.83, -1.37)
C15: at (1.09, -0.06, 0.08)
C16: at (0.06, -0.06, -2.31)
C17: at (0.55, -0.98, 1.08)
O18: at (-1.26, -1.83, 2.45)
H19: at (0.75, 1.37, -3.93)
O20: at (0.97, 0.34, 1.45)
H21: at (-0.76, 1.80, -3.12)
C22: at (0.27, 0.65, -0.94)
H23: at (-1.51, -1.33, 4.39)
C24: at (0.20, 1.32, -2.99)

Bonds of each atom but hydrogen, with their lengths:
C1: H2 1.09, H12 1.10, O18 1.42, H23 1.08
C3: H8 1.09, H14 1.08, C22 1.54, C24 1.55
C13: H5 1.09, H10 1.10, C17 1.50, O18 1.41
C15: H9 1.10, C17 1.46, O20 1.43, C22 1.49
C16: H6 1.09, H7 1.09, C22 1.56, C24 1.54
C17: H4 1.08, C13 1.50, C15 1.46, O20 1.43
O18: C1 1.42, C13 1.41
O20: C15 1.43, C17 1.43
C22: C3 1.54, H11 1.08, C15 1.49, C16 1.56
C24: C3 1.55, C16 1.54, H19 1.09, H21 1.08

SMILES: COC[C@@H]1O[C@@H]1C1CCC1

Atoms in the order of the SMILES: C1, O18, C13, C17, O20, C15, C22, C3, C24, C16

---

H1: at (-3.05, -0.47, 3.33)
H2: at (2.27, 2.16, -0.76)
N3: at (-1.03, -1.30, -0.02)
O4: at (-3.22, -1.71, 1.75)
H5: at (-3.05, 0.36, 1.77)
N6: at (-0.36, -0.94, -1.14)
H7: at (0.86, 0.60, -3.01)
H8: at (-0.51, -1.46, -1.98)
H9: at (-0.81, -1.42, 2.81)
H10: at (3.19, -0.13, -1.13)
C11: at (1.32, 0.63, -2.03)
C12: at (2.81, 0.40, -1.99)
C13: at (2.25, 1.77, -1.76)
H14: at (0.83, 1.25, 0.90)
C15: at (-2.69, -0.52, 2.31)
C16: at (0.34, 0.45, 0.38)
H17: at (2.37, 2.51, -2.54)
H18: at (-0.80, 0.34, 2.86)
H19: at (3.32, 0.20, -2.92)
H20: at (-2.77, -1.85, 0.91)
C21: at (-0.60, -0.45, 0.91)
C22: at (-1.16, -0.52, 2.30)
C23: at (0.47, 0.10, -0.95)

Bonds of each atom but hydrogen, with their lengths:
N3: N6 1.35, C21 1.33
O4: C15 1.42, H20 0.96
N6: N3 1.35, H8 1.00, C23 1.34
C11: H7 1.08, C12 1.51, C13 1.50, C23 1.47
C12: H10 1.08, C11 1.51, C13 1.50, H19 1.08
C13: H2 1.07, C11 1.50, C12 1.50, H17 1.08
C15: H1 1.08, O4 1.42, H5 1.09, C22 1.53
C16: H14 1.07, C21 1.41, C23 1.38
C21: N3 1.33, C16 1.41, C22 1.50
C22: H9 1.09, C15 1.53, H18 1.09, C21 1.50
C23: N6 1.34, C11 1.47, C16 1.38

Aromatic bonds: N3:N6, N3:C21, N6:C23, C16:C21, C16:C23

SMILES: OCCc1cc(C2CC2)[nH]n1

Atoms in the order of the SMILES: O4, C15, C22, C21, C16, C23, C11, C13, C12, N6, N3

---

C1: at (-0.50, -1.58, -1.61)
N2: at (-1.78, 0.21, 2.16)
H3: at (2.05, -2.88, -3.43)
C4: at (0.44, 1.65, 0.72)
H5: at (0.17, 3.71, -0.06)
C6: at (1.51, -2.51, -2.57)
H7: at (-1.52, -1.25, -1.71)
C8: at (1.42, -2.02, -0.21)
C9: at (0.21, -2.05, -2.70)
H10: at (-1.95, -0.66, 2.63)
C11: at (-1.43, -0.07, 0.80)
H12: at (-3.32, -0.08, 0.58)
H13: at (-0.54, 2.97, 2.22)
H14: at (-1.00, 0.67, 2.62)
H15: at (1.89, 3.29, 0.33)
H16: at (-0.27, -2.06, -3.67)
C17: at (0.42, 2.63, 1.86)
O18: at (-0.50, -1.14, 0.80)
H19: at (1.24, 0.93, 0.72)
C20: at (0.11, -1.56, -0.36)
H21: at (-0.71, 0.93, -0.94)
C22: at (2.11, -2.50, -1.31)
H23: at (-1.61, 1.95, 0.17)
C24: at (-0.85, 1.17, 0.11)
H25: at (3.12, -2.87, -1.19)
C26: at (0.85, 3.08, 0.49)
H27: at (1.18, 2.54, 2.63)
O28: at (-2.59, -0.51, 0.13)
H29: at (1.86, -2.01, 0.77)

Bonds of each atom but hydrogen, with their lengths:
C1: H7 1.08, C9 1.38, C20 1.39
N2: H10 1.00, C11 1.43, H14 1.02
C4: C17 1.50, H19 1.08, C24 1.51, C26 1.51
C6: H3 1.08, C9 1.39, C22 1.40
C8: C20 1.40, C22 1.38, H29 1.07
C9: C1 1.38, C6 1.39, H16 1.08
C11: N2 1.43, O18 1.42, C24 1.53, O28 1.41
C17: C4 1.50, H13 1.08, C26 1.50, H27 1.09
O18: C11 1.42, C20 1.38
C20: C1 1.39, C8 1.40, O18 1.38
C22: C6 1.40, C8 1.38, H25 1.08
C24: C4 1.51, C11 1.53, H21 1.09, H23 1.09
C26: C4 1.51, H5 1.08, H15 1.07, C17 1.50
O28: C11 1.41, H12 0.96

Aromatic bonds: C1:C9, C1:C20, C6:C9, C6:C22, C8:C20, C8:C22

SMILES: N[C@@](O)(CC1CC1)Oc1ccccc1

Atoms in the order of the SMILES: N2, C11, O28, C24, C4, C17, C26, O18, C20, C8, C22, C6, C9, C1